# Geometry (calculated, gas phase, Å, at the energy minimum)

11
C3BrF3N2OS
C -0.182 0.219 -0.106
C -1.974 0.759 -1.121
N -0.604 -1.009 -0.209
F 2.847 0.182 1.490
N -0.899 1.267 -0.595
C 1.791 -0.424 0.987
F 2.189 -1.264 0.046
O 0.987 0.564 0.488
S -2.052 -0.945 -0.993
Br -3.302 1.766 -1.935
F 1.197 -1.113 1.947

Structure: FC(F)(F)Oc1nsc(Br)n1